# Computed isomers (gas phase, 298.15 K)

## C9H15NO2 (±0.01 eV)

isomer	enthalpy above the lowest of these (eV)
CC(=O)[C@@H]1CC[C@@H](C=O)C[C@H]1N	0.000
CC(=O)[C@@H]1CC[C@H](C=O)C[C@H]1N	0.033
CC(=O)[C@@H]1CC[C@@H](C=O)C[C@@H]1N	0.027
CC(=O)[C@@H]1CC[C@H](C=O)C[C@@H]1N	0.033

## C11H13NO2 (±0.01 eV)

isomer	enthalpy above the lowest of these (eV)
CC(=O)C[C@@H]1C[N@]1Oc1ccccc1	0.000
CC(=O)C[C@@H]1C[N@@]1Oc1ccccc1	0.038

## C16H16O (±0.012 eV)

isomer	enthalpy above the lowest of these (eV)
COC/C=C\c1cccc(-c2ccccc2)c1	0.058
COC/C=C/c1cccc(-c2ccccc2)c1	0.000

## C11H16O (±0.01 eV)

isomer	enthalpy above the lowest of these (eV)
C1=C[C@@H](C2CC2)[C@@H]([C@H]2CO2)CC1	0.033
C1=C[C@@H](C2CC2)[C@H]([C@H]2CO2)CC1	0.000
C1=C[C@@H](C2CC2)[C@H]([C@@H]2CO2)CC1	0.032
C1=C[C@@H](C2CC2)[C@@H]([C@@H]2CO2)CC1	0.046

## C9H13NO3 (±0.02 eV)

isomer	enthalpy above the lowest of these (eV)
COC(=O)C1=CCC[C@@H]1NC(C)=O	0.000
C#CC[C@@H](C)OC(=O)CNC(C)=O	1.182
CC(=O)CC(=O)/C=C/CNC(C)=O	0.499
O=C(O)[C@@H]1CCN(C2CC2)C(=O)C1	0.272
C#CCC/N=C(\CCC(=O)O)OC	2.010
COCOCOCc1ccncc1	1.723
NC(=O)CC(=O)C(=O)CC1CCC1	0.803
CC(C)(C)[C@@H](C=O)Oc1ccno1	2.352
C#CCC/N=C(\CC(=O)OC)OC	2.517
COC(=O)/C=C/[C@@H]1C[C@@H]1NC(C)=O	1.060
O=C1NC(=O)[C@@H](C2CCC2)[C@@H]1CO	0.133
CC#CC/N=C(\COC(C)=O)OC	2.397

## C7H12O (±0.016 eV)

isomer	enthalpy above the lowest of these (eV)
C#CC[C@@H](C)COC	1.766
CC(C)CC#CCO	1.338
CC/C=C/C(=O)CC	0.008
C/C=C/C(=O)CCC	0.000
C=CCC(=O)CCC	0.181
CCC(=O)CC1CC1	0.430
C#CC[C@@H](C)CCO	1.383
C#CC[C@@H](O)CCC	1.249
C=CCC(O)CC=C	0.825
CCC/C=C/CC=O	0.400
OCC/C=C\C1CC1	1.152
CCCC#CCCO	1.265

## C4H6N2S (±0.007 eV)

isomer	enthalpy above the lowest of these (eV)
N#CC[N@@]1C[C@H]1S	0.000
N#CC[N@@]1C[C@@H]1S	0.014

## C6H9N5O4S (±0.011 eV)

isomer	enthalpy above the lowest of these (eV)
CNS(=O)(=O)c1c(/C=N/O)nnn1C(C)=O	0.000
CNS(=O)(=O)c1c(/C=N\O)nnn1C(C)=O	0.102